# Effects of one substituent, calculated (isolated molecules, 298.15 K, ±2 kJ/mol)

## Bond dissociation enthalpy

substituent	molecule	product	bond dissociation enthalpy (kJ/mol)
4-chlorophenyl	O=C=NCc1ccc(Cl)cc1	O=C=N[CH]c1ccc(Cl)cc1 + [H]	340.0
4-aminophenyl	Nc1ccc(CN=C=O)cc1	Nc1ccc([CH]N=C=O)cc1 + [H]	341.2
phenyl	O=C=NCc1ccccc1	O=C=N[CH]c1ccccc1 + [H]	342.6
dihydroxyboryl	O=C=NCB(O)O	O=C=N[CH]B(O)O + [H]	367.6
trimethylsilyl	C[Si](C)(C)CN=C=O	C[Si](C)(C)[CH]N=C=O + [H]	376.1

substituent	molecule	product	bond dissociation enthalpy (kJ/mol)
amino	CCCOC(=O)c1cccc(N)c1	CCC[O] + Nc1cccc([C]=O)c1	419.7
aminomethyl	CCCOC(=O)c1cccc(CN)c1	CCC[O] + NCc1cccc([C]=O)c1	419.9
carbamoyl	CCCOC(=O)c1cccc(C(N)=O)c1	CCC[O] + NC(=O)c1cccc([C]=O)c1	423.2
formyl	CCCOC(=O)c1cccc(C=O)c1	CCC[O] + O=[C]c1cccc(C=O)c1	423.7
trifluoromethyl	CCCOC(=O)c1cccc(C(F)(F)F)c1	CCC[O] + O=[C]c1cccc(C(F)(F)F)c1	424.6

## Proton affinity

substituent	molecule	product	proton affinity (kJ/mol)
4-nitrophenyl	COCC(O)c1ccc([N+](=O)[O-])cc1	COCC([OH2+])c1ccc([N+](=O)[O-])cc1	801.7
mercapto	COCC(O)S	COCC([OH2+])S	809.6
H	COCCO	COCC[OH2+]	814.5
propynyl	CC#CC(O)COC	CC#CC([OH2+])COC	833.3
2-furyl	COCC(O)c1ccco1	COCC([OH2+])c1ccco1	838.8